## Calculated torsional profiles of CCCOC (gas phase, the rest relaxed at each angle, atoms numbered as in the SMILES, hydrogens last, ±0.004 eV)

C1-C2-C3-O4 angle (degrees),energy (eV)
-120,0.139
-60,0.000
0,0.211
60,0.000
120,0.139
180,0.006